**House of single atoms of H and Li, H8Li8, computed**

Start (Å):
H (-2.93, 0.00, -0.04); Li (-1.66, 0.02, -0.01); H (-0.18, -0.08, -0.01); Li (1.23, 0.01, 0.05); H (2.59, -0.03, 0.03); Li (2.91, 1.11, -0.06); H (2.84, 2.41, 0.00); Li (2.92, 3.85, 0.08); H (2.12, 4.81, -0.02); Li (1.12, 5.84, 0.01); H (0.23, 6.83, -0.09); Li (-0.91, 5.99, 0.16); H (-1.81, 5.13, -0.06); Li (-2.90, 4.18, 0.02); H (-2.92, 2.77, -0.07); Li (-2.88, 1.35, -0.11)

Relaxed: H8Li8
Energy released: 788 kJ/mol, ±2%

Heated to 2200 K, 1.5 ps at each temperature: H5Li6 and H3Li2